A distorted molecule: computed positions (Å) and forces (kJ/mol/Å, ±0.9); atoms in the order of the SMILES, hydrogens last

OCC1=C[C@@H](c2ccc(Cl)cc2)C1:

Energy above the relaxed shape: 51.6 kJ/mol

24
positions, forces
O -2.621 -1.601 2.648 57.8 -38.2 48.6
C -1.721 -2.459 1.961 -52.0 -178.7 159.3
C -0.696 -1.793 1.188 18.5 46.6 -27.0
C -0.285 -1.818 -0.088 -2.7 -81.1 -31.6
C 0.851 -0.869 0.153 16.3 203.7 -171.2
C 0.838 0.461 -0.678 -26.0 -172.7 122.7
C 2.000 1.022 -1.150 -34.8 164.8 -84.4
C 1.940 2.278 -1.869 87.0 -231.4 117.9
C 0.740 2.878 -2.087 -17.1 -46.0 21.9
Cl 0.695 4.349 -2.962 -21.5 36.7 -17.7
C -0.422 2.267 -1.610 -121.5 147.4 -54.8
C -0.382 1.089 -0.902 6.7 66.1 -58.8
C 0.325 -0.791 1.580 11.3 246.9 247.9
H -3.000 -1.042 1.995 -54.3 72.8 -63.6
H -2.265 -3.164 1.346 -29.3 -9.3 -45.7
H -1.301 -3.126 2.770 -4.0 85.9 -70.2
H -0.594 -2.398 -0.948 0.2 8.9 -4.4
H 1.857 -1.239 0.061 32.6 -56.9 8.4
H 2.947 0.536 -0.975 11.8 5.7 -5.3
H 2.864 2.673 -2.212 42.9 48.0 -31.5
H -1.369 2.818 -1.823 70.8 -74.8 31.2
H -1.320 0.687 -0.588 -24.9 -41.7 33.7
H -0.070 0.276 1.927 63.9 -205.0 -85.5
H 1.040 -1.095 2.372 -31.8 2.3 -40.2